Reaction energies (calculated, isolated molecules, 298.15 K, machine-learned potential, ±3 kJ/mol):

reaction	type	ΔH (kJ/mol)
C#Cc1ccc(C)s1 + methanol (CO) → C#Cc1ccc(CO)s1 + methane (C)	reverse of the exchange of groups with methane	-18.2
C#Cc1sc(CO)cc1[N+](=O)[O-] + water (O) → C#Cc1ccc(CO)s1 + nitric acid (O[N+](=O)[O-])	reverse of the nitration of the aromatic ring with nitric acid	108.5
C#Cc1cc([N+](=O)[O-])c(CO)s1 + water (O) → C#Cc1ccc(CO)s1 + nitric acid (O[N+](=O)[O-])	reverse of the nitration of the aromatic ring with nitric acid	123.2
acetylene (C#C) + Cc1ccc(CO)s1 → C#Cc1ccc(CO)s1 + methane (C)	reverse of the exchange of groups with methane	-31.1
C#Cc1sc(CO)cc1Cl + hydrogen chloride (Cl) → C#Cc1ccc(CO)s1 + chlorine (ClCl)	reverse of the chlorination of the aromatic ring	114.6
C#Cc1ccc(C=O)s1 + hydrogen ([H][H]) → C#Cc1ccc(CO)s1	reverse of the loss of hydrogen from the alcohol	-57.7
C#Cc1ccc(C(O)Cl)s1 + hydrogen chloride (Cl) → C#Cc1ccc(CO)s1 + chlorine (ClCl)	reverse of the chlorination of a saturated carbon	130.2
C=Cc1ccc(CO)s1 → C#Cc1ccc(CO)s1 + hydrogen ([H][H])	reverse of the hydrogenation of the C#C bond to C=C	177.5